Computed positions (Å) and forces (eV/Å, ±0.009), distorted molecules. Atoms in the order of the SMILES, hydrogens last

## O=C(O)[C@@H](O)C(=O)CCCO

Energy above the relaxed shape: 0.371 eV

atom x y z Fx Fy Fz
O1 0.212 -2.060 0.540 -0.014 0.047 0.008
C2 1.246 -1.454 0.651 -0.014 -0.005 -0.006
O3 2.403 -1.911 0.200 0.008 0.007 0.005
C4 1.340 -0.076 1.321 0.023 -0.023 0.000
O5 2.670 0.360 1.350 -0.021 0.002 -0.003
C6 0.482 0.929 0.545 0.024 0.082 -0.051
O7 1.070 1.811 -0.041 0.028 0.019 0.000
C8 -1.013 0.803 0.579 1.617 5.405 -2.400
C9 -1.646 1.000 -0.796 0.006 0.069 -0.031
C10 -1.374 -0.168 -1.732 0.026 -0.001 0.027
O11 -1.971 -1.367 -1.281 -0.007 0.003 0.010
H12 3.070 -1.241 0.436 0.002 -0.001 -0.002
H13 0.940 -0.182 2.332 -0.004 -0.005 0.006
H14 2.683 1.158 0.793 -0.001 -0.002 0.005
H15 -1.354 1.581 1.268 0.034 0.081 -0.047
H16 -1.265 -0.041 0.955 -1.696 -5.700 2.512
H17 -1.271 1.922 -1.240 -0.006 0.011 -0.021
H18 -2.725 1.098 -0.674 0.004 0.003 -0.002
H19 -1.803 0.049 -2.709 -0.004 0.003 -0.012
H20 -0.296 -0.300 -1.875 -0.007 0.003 -0.007
H21 -1.363 -1.799 -0.673 0.002 0.000 0.008

## CS(=O)(=O)[C@@H]1C[C@H]1CC(=O)O

Energy above the relaxed shape: 0.564 eV

atom x y z Fx Fy Fz
C1 0.486 -1.843 -1.743 2.003 2.052 2.264
S2 0.619 -2.108 0.052 -2.755 -1.398 -1.209
O3 1.810 -2.817 0.316 1.630 -0.363 0.291
O4 -0.627 -2.736 0.470 0.653 0.749 -0.184
C5 0.667 -0.536 0.719 1.406 1.717 0.065
C6 0.041 -0.299 2.094 0.866 0.449 -0.869
C7 -0.620 0.238 0.840 2.133 1.710 1.129
C8 -0.553 1.768 0.627 -0.461 -1.764 -1.180
C9 -0.663 2.124 -0.864 0.484 -2.756 2.243
O10 -0.671 1.287 -1.727 -0.149 0.316 -0.677
O11 -0.686 3.403 -1.012 -0.205 2.286 -2.754
H12 -0.332 -1.183 -1.899 -0.691 0.346 -0.374
H13 1.449 -1.367 -2.032 -0.733 -0.330 -0.029
H14 0.406 -2.796 -2.121 -0.355 -1.974 -1.010
H15 1.643 -0.016 0.438 -1.543 -0.568 0.522
H16 -0.387 -1.176 2.519 -0.289 -0.361 0.430
H17 0.629 0.365 2.742 -0.543 -0.339 -0.324
H18 -1.467 -0.301 0.561 -1.313 -0.464 -0.581
H19 -1.378 2.218 1.135 -0.469 0.503 0.443
H20 0.367 2.188 1.001 0.295 0.077 0.241
H21 -0.723 3.539 -2.008 0.037 0.110 1.566